Bond dissociation enthalpy by substituent, calculated (isolated molecules, 298.15 K, from a machine-learned potential, ±1.8 kJ/mol):

substituent: molecule | product | bond dissociation enthalpy (kJ/mol)
mercapto: N#CCC(O)S | [CH2]C#N + O[CH]S | 321
H: N#CCCO | [CH2]C#N + [CH2]O | 337
cyanomethyl: N#CCC(O)CC#N | [CH2]C#N + N#CC[CH]O | 337
2-oxopropyl: CC(=O)CC(O)CC#N | CC(=O)C[CH]O + [CH2]C#N | 338
propargyl: C#CCC(O)CC#N | C#CC[CH]O + [CH2]C#N | 339